Calculated enthalpies of isomers (isolated molecules, 298.15 K)

**C7H15N3O2S3 (±0.2 kcal/mol)**

isomer,enthalpy above the lowest of these (kcal/mol)
NN[C@H]1C[C@@H]1S(=O)(=O)N[C@@H]1CCSCS1,0.0
NN[C@H]1C[C@H]1S(=O)(=O)N[C@@H]1CCSCS1,1.1
NN[C@H]1C[C@H]1S(=O)(=O)N[C@H]1CCSCS1,2.2
NN[C@H]1C[C@@H]1S(=O)(=O)N[C@H]1CCSCS1,3.0

**C12H11F3N2O2 (±0.8 kcal/mol)**

isomer,enthalpy above the lowest of these (kcal/mol)
CCOc1ccc2c(c1)c(C(N)=O)cn2C(F)(F)F,0.0
CC(=O)N(C)c1cc(OC(F)(F)F)cc2[nH]ccc12,1.5
COc1c(N)cccc1Nc1cocc1C(F)(F)F,36.7
N#COC[C@H]1C[C@H]1O[C@H](c1ccccn1)C(F)(F)F,66.4